Effects of one substituent (calculated, gas phase, 298.15 K, from a machine-learned potential, ±0.5 kcal/mol):

Bond dissociation enthalpy

substituent,molecule,product,bond dissociation enthalpy (kcal/mol)
dimethylamino,C=CC(C)CN(C)C,[CH2]C(C=C)CN(C)C + [H],101.7
methylthio,C=CC(C)CSC,[CH2]C(C=C)CSC + [H],101.8
amino,C=CC(C)CN,[CH2]C(C=C)CN + [H],101.8
benzyl,C=CC(C)CCc1ccccc1,[CH2]C(C=C)CCc1ccccc1 + [H],101.9
carbamoyl,C=CC(C)CC(N)=O,[CH2]C(C=C)CC(N)=O + [H],101.9
tert-butyl,C=CC(C)CC(C)(C)C,[CH2]C(C=C)CC(C)(C)C + [H],101.9
aminomethyl,C=CC(C)CCN,[CH2]C(C=C)CCN + [H],102.0
phenyl,C=CC(C)Cc1ccccc1,[CH2]C(C=C)Cc1ccccc1 + [H],102.0
ethyl,C=CC(C)CCC,[CH2]C(C=C)CCC + [H],102.0
methoxy,C=CC(C)COC,[CH2]C(C=C)COC + [H],102.0
isopropyl,C=CC(C)CC(C)C,[CH2]C(C=C)CC(C)C + [H],102.0
hydroxy,C=CC(C)CO,[CH2]C(C=C)CO + [H],102.1
bromo,C=CC(C)CBr,[CH2]C(C=C)CBr + [H],102.2
acetyl,C=CC(C)CC(C)=O,[CH2]C(C=C)CC(C)=O + [H],102.2
methylsulfonyl,C=CC(C)CS(C)(=O)=O,[CH2]C(C=C)CS(C)(=O)=O + [H],102.3
vinyl,C=CCC(C)C=C,[CH2]C(C=C)CC=C + [H],102.3
nitro,C=CC(C)C[N+](=O)[O-],[CH2]C(C=C)C[N+](=O)[O-] + [H],102.3
formyl,C=CC(C)CC=O,[CH2]C(C=C)CC=O + [H],102.4
cyano,C=CC(C)CC#N,[CH2]C(C=C)CC#N + [H],102.4
chloro,C=CC(C)CCl,[CH2]C(C=C)CCl + [H],102.5

substituent,molecule,product,bond dissociation enthalpy (kcal/mol)
bromo,NCNS(=O)(=O)CBr,N[CH]NS(=O)(=O)CBr + [H],90.9
acetyl,CC(=O)CS(=O)(=O)NCN,CC(=O)CS(=O)(=O)N[CH]N + [H],91.2
carbamoyl,NCNS(=O)(=O)CC(N)=O,N[CH]NS(=O)(=O)CC(N)=O + [H],91.2
mercapto,NCNS(=O)(=O)CS,N[CH]NS(=O)(=O)CS + [H],91.8
methoxycarbonyl,COC(=O)CS(=O)(=O)NCN,COC(=O)CS(=O)(=O)N[CH]N + [H],91.8
methylsulfonyl,CS(=O)(=O)CS(=O)(=O)NCN,CS(=O)(=O)CS(=O)(=O)N[CH]N + [H],92.1
hydroxymethyl,NCNS(=O)(=O)CCO,N[CH]NS(=O)(=O)CCO + [H],92.1
methylthio,CSCS(=O)(=O)NCN,CSCS(=O)(=O)N[CH]N + [H],92.5
tert-butyl,CC(C)(C)CS(=O)(=O)NCN,CC(C)(C)CS(=O)(=O)N[CH]N + [H],92.5
cyano,N#CCS(=O)(=O)NCN,N#CCS(=O)(=O)N[CH]N + [H],92.5
trifluoromethyl,NCNS(=O)(=O)CC(F)(F)F,N[CH]NS(=O)(=O)CC(F)(F)F + [H],92.5
methyl,CCS(=O)(=O)NCN,CCS(=O)(=O)N[CH]N + [H],92.7
dimethylamino,CN(C)CS(=O)(=O)NCN,CN(C)CS(=O)(=O)N[CH]N + [H],92.9
amino,NCNS(=O)(=O)CN,N[CH]NS(=O)(=O)CN + [H],92.9
fluoro,NCNS(=O)(=O)CF,N[CH]NS(=O)(=O)CF + [H],93.1
cyclopropyl,NCNS(=O)(=O)CC1CC1,N[CH]NS(=O)(=O)CC1CC1 + [H],94.1
ethyl,CCCS(=O)(=O)NCN,CCCS(=O)(=O)N[CH]N + [H],94.2
H,CS(=O)(=O)NCN,CS(=O)(=O)N[CH]N + [H],94.3
vinyl,C=CCS(=O)(=O)NCN,C=CCS(=O)(=O)N[CH]N + [H],94.6
isopropyl,CC(C)CS(=O)(=O)NCN,CC(C)CS(=O)(=O)N[CH]N + [H],94.6

Proton affinity

substituent,molecule,product,proton affinity (kcal/mol)
cyano,N#CCNS(=O)(=O)c1cccc(CO)c1,N#CCNS(=O)(=[OH+])c1cccc(CO)c1,192.8
bromo,O=S(=O)(NCBr)c1cccc(CO)c1,O=S(=[OH+])(NCBr)c1cccc(CO)c1,194.2
nitro,O=[N+]([O-])CNS(=O)(=O)c1cccc(CO)c1,O=[N+]([O-])CNS(=O)(=[OH+])c1cccc(CO)c1,194.7
acetoxy,CC(=O)OCNS(=O)(=O)c1cccc(CO)c1,CC(=O)OCNS(=O)(=[OH+])c1cccc(CO)c1,196.1
chloro,O=S(=O)(NCCl)c1cccc(CO)c1,O=S(=[OH+])(NCCl)c1cccc(CO)c1,196.1
fluoro,O=S(=O)(NCF)c1cccc(CO)c1,O=S(=[OH+])(NCF)c1cccc(CO)c1,196.2
trifluoromethyl,O=S(=O)(NCC(F)(F)F)c1cccc(CO)c1,O=S(=[OH+])(NCC(F)(F)F)c1cccc(CO)c1,197.2
ethynyl,C#CCNS(=O)(=O)c1cccc(CO)c1,C#CCNS(=O)(=[OH+])c1cccc(CO)c1,199.4
mercapto,O=S(=O)(NCS)c1cccc(CO)c1,O=S(=[OH+])(NCS)c1cccc(CO)c1,199.6
hydroxy,O=S(=O)(NCO)c1cccc(CO)c1,O=S(=[OH+])(NCO)c1cccc(CO)c1,201.6
methyl,CCNS(=O)(=O)c1cccc(CO)c1,CCNS(=O)(=[OH+])c1cccc(CO)c1,202.5
ethyl,CCCNS(=O)(=O)c1cccc(CO)c1,CCCNS(=O)(=[OH+])c1cccc(CO)c1,203.4
cyclopropyl,O=S(=O)(NCC1CC1)c1cccc(CO)c1,O=S(=[OH+])(NCC1CC1)c1cccc(CO)c1,203.4
methylthio,CSCNS(=O)(=O)c1cccc(CO)c1,CSCNS(=O)(=[OH+])c1cccc(CO)c1,204.3
isopropyl,CC(C)CNS(=O)(=O)c1cccc(CO)c1,CC(C)CNS(=O)(=[OH+])c1cccc(CO)c1,204.4
formyl,O=CCNS(=O)(=O)c1cccc(CO)c1,O=CCNS(=O)(=[OH+])c1cccc(CO)c1,204.6
carboxy,O=C(O)CNS(=O)(=O)c1cccc(CO)c1,O=C(O)CNS(=O)(=[OH+])c1cccc(CO)c1,205.6
methylsulfonyl,CS(=O)(=O)CNS(=O)(=O)c1cccc(CO)c1,CS(=O)(=O)CNS(=O)(=[OH+])c1cccc(CO)c1,206.3
methoxy,COCNS(=O)(=O)c1cccc(CO)c1,COCNS(=O)(=[OH+])c1cccc(CO)c1,206.3
methoxycarbonyl,COC(=O)CNS(=O)(=O)c1cccc(CO)c1,COC(=O)CNS(=O)(=[OH+])c1cccc(CO)c1,206.4